Molecules relaxed and distorted: calculated positions (Å); atoms in the order of the SMILES, hydrogens last

CCC(=O)P(C)C

5074 meV higher:
atom	x (Å)	y (Å)	z (Å)
C1	1.295	2.444	0.035
C2	1.261	0.945	-0.088
C3	-0.164	0.366	0.486
O4	-1.043	1.329	0.681
P5	-0.392	-1.246	0.778
C6	0.277	-1.891	-0.897
C7	-2.052	-1.453	0.499
H8	1.328	2.721	1.254
H9	0.716	2.991	-0.350
H10	2.398	2.823	-0.212
H11	1.915	0.476	0.467
H12	1.302	0.689	-0.987
H13	-0.160	-1.398	-1.610
H14	0.063	-3.070	-1.036
H15	1.219	-1.817	-0.974
H16	-2.544	-2.350	0.604
H17	-2.423	-1.023	-0.488
H18	-2.653	-0.691	1.301

Relaxed:
atom	x (Å)	y (Å)	z (Å)
C1	1.362	2.512	0.166
C2	1.184	1.013	0.010
C3	-0.165	0.525	0.501
O4	-1.063	1.294	0.781
P5	-0.370	-1.301	0.772
C6	0.257	-1.938	-0.838
C7	-2.178	-1.405	0.517
H8	1.303	2.801	1.214
H9	0.579	3.049	-0.364
H10	2.328	2.824	-0.226
H11	1.960	0.456	0.539
H12	1.268	0.717	-1.040
H13	-0.206	-1.444	-1.692
H14	0.040	-3.004	-0.889
H15	1.338	-1.818	-0.892
H16	-2.485	-2.449	0.561
H17	-2.480	-0.973	-0.436
H18	-2.673	-0.860	1.318

O=C[C@H](O)/C=C/O

Relaxed:
atom	x (Å)	y (Å)	z (Å)
O1	-0.766	-2.020	1.857
C2	-0.326	-1.630	0.802
C3	0.435	-0.327	0.683
O4	0.546	0.278	1.943
C5	-0.244	0.568	-0.306
C6	0.355	0.946	-1.434
O7	-0.167	1.745	-2.396
H8	-0.464	-2.199	-0.130
H9	1.428	-0.587	0.291
H10	0.136	-0.331	2.571
H11	-1.240	0.915	-0.055
H12	1.360	0.635	-1.686
H13	-1.056	2.007	-2.141

237 meV higher:
atom	x (Å)	y (Å)	z (Å)
O1	-0.766	-2.020	1.857
C2	-0.326	-1.630	0.802
C3	0.515	-0.347	0.652
O4	0.546	0.278	1.943
C5	-0.244	0.568	-0.306
C6	0.355	0.946	-1.434
O7	-0.167	1.745	-2.396
H8	-0.464	-2.199	-0.130
H9	1.428	-0.587	0.291
H10	0.136	-0.331	2.571
H11	-1.240	0.915	-0.055
H12	1.360	0.635	-1.686
H13	-1.056	2.007	-2.141

N#Cc1ccc(/N=C\C=C\OC(F)(F)F)cc1

579 meV higher:
atom	x (Å)	y (Å)	z (Å)
N1	4.858	3.496	-0.599
C2	3.978	2.590	-0.765
C3	2.989	1.570	-0.949
C4	2.889	0.520	-0.035
C5	1.933	-0.467	-0.215
C6	1.070	-0.416	-1.311
N7	0.147	-1.449	-1.549
C8	-0.874	-1.579	-0.791
C9	-1.269	-0.715	0.312
C10	-2.370	-1.009	1.004
O11	-2.768	-0.195	2.035
C12	-3.903	-0.567	2.675
F13	-4.941	-0.632	1.845
F14	-3.779	-1.764	3.245
F15	-4.150	0.327	3.604
C16	1.184	0.623	-2.236
C17	2.130	1.618	-2.050
H18	3.561	0.482	0.810
H19	1.855	-1.288	0.483
H20	-1.530	-2.419	-1.006
H21	-0.688	0.162	0.556
H22	-2.992	-1.871	0.806
H23	0.529	0.639	-3.095
H24	2.216	2.429	-2.758

Relaxed:
atom	x (Å)	y (Å)	z (Å)
N1	4.778	3.414	-0.614
C2	3.978	2.590	-0.765
C3	2.989	1.570	-0.949
C4	2.889	0.520	-0.035
C5	1.933	-0.467	-0.215
C6	1.070	-0.416	-1.311
N7	0.147	-1.449	-1.549
C8	-0.874	-1.579	-0.791
C9	-1.269	-0.715	0.312
C10	-2.370	-1.009	1.004
O11	-2.768	-0.195	2.035
C12	-3.903	-0.567	2.675
F13	-4.941	-0.632	1.845
F14	-3.779	-1.764	3.245
F15	-4.150	0.327	3.604
C16	1.184	0.623	-2.236
C17	2.130	1.618	-2.050
H18	3.561	0.482	0.810
H19	1.855	-1.288	0.483
H20	-1.530	-2.419	-1.006
H21	-0.688	0.162	0.556
H22	-2.992	-1.871	0.806
H23	0.529	0.639	-3.095
H24	2.216	2.429	-2.758

C#CCCC(=O)CO

1575 meV higher:
atom	x (Å)	y (Å)	z (Å)
C1	1.210	-0.157	3.509
C2	0.986	-0.445	2.474
C3	0.566	-0.938	1.183
C4	0.151	0.269	0.265
C5	-0.476	-0.162	-1.095
O6	-0.341	-1.272	-1.440
C7	-0.870	0.920	-2.015
O8	-1.300	0.378	-3.300
H9	1.563	0.212	4.517
H10	1.335	-1.378	0.641
H11	-0.263	-1.695	1.239
H12	0.839	1.059	0.152
H13	-0.777	0.780	0.765
H14	-0.087	1.629	-2.176
H15	-1.711	1.471	-1.564
H16	-1.074	-0.594	-3.184

Relaxed:
atom	x (Å)	y (Å)	z (Å)
C1	1.293	-0.089	3.557
C2	0.958	-0.475	2.466
C3	0.547	-0.911	1.135
C4	0.063	0.260	0.286
C5	-0.372	-0.168	-1.089
O6	-0.346	-1.323	-1.458
C7	-0.860	0.906	-2.037
O8	-1.240	0.364	-3.267
H9	1.591	0.237	4.523
H10	1.378	-1.406	0.634
H11	-0.246	-1.654	1.218
H12	0.847	1.014	0.184
H13	-0.775	0.767	0.771
H14	-0.057	1.639	-2.166
H15	-1.699	1.428	-1.566
H16	-1.083	-0.587	-3.191

COc1ccc(BCCl)cc1

3151 meV higher:
atom	x (Å)	y (Å)	z (Å)
C1	2.796	0.390	2.721
O2	1.510	0.680	2.625
C3	0.883	0.329	1.417
C4	1.462	-0.253	0.428
C5	0.853	-0.608	-0.855
C6	-0.552	-0.235	-0.948
B7	-1.334	-0.510	-2.323
C8	-2.830	-0.038	-2.501
Cl9	-3.664	-1.760	-2.092
C10	-1.122	0.541	-0.002
C11	-0.434	0.725	1.196
H12	3.107	0.580	3.708
H13	3.396	0.719	2.023
H14	2.939	-0.715	2.507
H15	2.481	-0.521	0.392
H16	1.263	-0.939	-1.669
H17	-0.872	-1.000	-3.236
H18	-3.049	0.205	-3.551
H19	-3.277	0.539	-1.960
H20	-2.156	0.741	0.086
H21	-0.994	1.117	2.074

Relaxed:
atom	x (Å)	y (Å)	z (Å)
C1	2.812	0.314	2.681
O2	1.450	0.680	2.538
C3	0.845	0.370	1.371
C4	1.469	-0.286	0.311
C5	0.737	-0.556	-0.839
C6	-0.606	-0.183	-0.980
B7	-1.345	-0.493	-2.285
C8	-2.849	-0.105	-2.541
Cl9	-3.632	-1.675	-2.096
C10	-1.201	0.479	0.112
C11	-0.499	0.751	1.267
H12	3.108	0.650	3.668
H13	3.431	0.803	1.928
H14	2.937	-0.767	2.609
H15	2.502	-0.590	0.373
H16	1.223	-1.071	-1.658
H17	-0.779	-1.095	-3.147
H18	-3.116	0.088	-3.576
H19	-3.289	0.651	-1.899
H20	-2.239	0.779	0.056
H21	-0.957	1.253	2.107

C=CO[C@H](Br)/C=C\[SiH3]

Relaxed:
atom	x (Å)	y (Å)	z (Å)
C1	0.087	-2.739	0.952
C2	-0.674	-1.711	0.594
O3	-0.268	-0.429	0.335
C4	1.079	-0.158	0.286
Br5	1.855	-0.007	2.114
C6	1.318	1.136	-0.404
C7	0.365	1.932	-0.904
Si8	-1.493	1.722	-0.891
H9	1.150	-2.669	1.121
H10	-0.392	-3.693	1.106
H11	-1.743	-1.782	0.467
H12	1.641	-0.980	-0.153
H13	2.366	1.400	-0.483
H14	0.732	2.835	-1.382
H15	-2.057	1.720	0.469
H16	-1.933	0.520	-1.622
H17	-2.031	2.901	-1.604

284 meV higher:
atom	x (Å)	y (Å)	z (Å)
C1	0.087	-2.739	0.952
C2	-0.674	-1.711	0.594
O3	-0.268	-0.429	0.335
C4	1.079	-0.158	0.286
Br5	1.855	-0.007	2.114
C6	1.318	1.136	-0.404
C7	0.329	1.842	-0.856
Si8	-1.493	1.722	-0.891
H9	1.150	-2.669	1.121
H10	-0.392	-3.693	1.106
H11	-1.743	-1.782	0.467
H12	1.641	-0.980	-0.153
H13	2.366	1.400	-0.483
H14	0.732	2.835	-1.382
H15	-2.057	1.720	0.469
H16	-1.933	0.520	-1.622
H17	-2.031	2.901	-1.604